## Vibrations (calculated, gas phase, harmonic)

### CC[C@H](O)/C=C/c1ccco1, C9H12O2

Frequencies (harmonic, cm-1): 40, 57, 100, 114, 117, 223, 232, 306, 316, 324, 351, 446, 481, 554, 605, 681, 749, 750, 794, 812, 863, 880, 899, 907, 948, 990, 1007, 1031, 1048, 1088, 1102, 1113, 1170, 1189, 1227, 1265, 1274, 1298, 1307, 1316, 1348, 1385, 1416, 1425, 1429, 1498, 1507, 1516, 1533, 1608, 1712, 2989, 3038, 3047, 3089, 3114, 3123, 3161, 3166, 3258, 3269, 3292, 3835
Zero-point energy: 5.253 eV
Entropy at 298.15 K (vibrations below 60 cm^-1 counted as 60): 438.7 J/(mol K)
Rotational constants (GHz): 2.503, 0.477, 0.452

### CC[C@H](O)/C=C\c1ccco1, C9H12O2

Frequencies (harmonic, cm-1): 37, 77, 95, 113, 171, 208, 226, 271, 321, 402, 424, 470, 534, 594, 604, 684, 735, 746, 773, 792, 827, 883, 900, 912, 940, 982, 989, 1026, 1036, 1090, 1100, 1116, 1150, 1182, 1226, 1243, 1272, 1303, 1323, 1336, 1377, 1415, 1416, 1425, 1446, 1485, 1504, 1517, 1534, 1604, 1695, 3018, 3034, 3041, 3077, 3111, 3137, 3153, 3181, 3260, 3271, 3294, 3826
Zero-point energy: 5.265 eV
Entropy at 298.15 K (vibrations below 60 cm^-1 counted as 60): 430.5 J/(mol K)
Rotational constants (GHz): 2.635, 0.586, 0.518

### C=C(O)CO/C=C/c1ccc(C#N)cc1, C12H11NO2

Frequencies (harmonic, cm-1): 31, 39, 57, 71, 108, 141, 172, 189, 238, 286, 335, 378, 401, 408, 440, 460, 474, 484, 550, 559, 564, 640, 658, 735, 739, 763, 824, 843, 850, 866, 872, 885, 959, 970, 977, 987, 989, 1038, 1052, 1129, 1176, 1199, 1226, 1256, 1260, 1289, 1308, 1332, 1349, 1367, 1375, 1390, 1442, 1446, 1496, 1548, 1601, 1657, 1694, 1740, 2278, 3062, 3120, 3173, 3185, 3190, 3198, 3204, 3209, 3210, 3271, 3790
Zero-point energy: 5.530 eV
Entropy at 298.15 K (vibrations below 60 cm^-1 counted as 60): 495.5 J/(mol K)
Rotational constants (GHz): 1.796, 0.225, 0.209

### CN(C)CNC(=O)c1cccc(N(C)C)c1, C12H19N3O

Frequencies (harmonic, cm-1): 23, 34, 55, 71, 86, 129, 133, 150, 174, 197, 250, 254, 262, 266, 288, 312, 321, 401, 407, 420, 447, 470, 480, 513, 547, 592, 623, 672, 698, 755, 765, 805, 849, 862, 883, 905, 972, 981, 1005, 1029, 1064, 1072, 1079, 1086, 1122, 1123, 1134, 1147, 1161, 1190, 1196, 1205, 1236, 1268, 1290, 1324, 1338, 1356, 1382, 1384, 1406, 1442, 1450, 1464, 1473, 1485, 1486, 1489, 1498, 1499, 1504, 1512, 1518, 1526, 1532, 1540, 1548, 1625, 1656, 1731, 2948, 2968, 2986, 2993, 3069, 3072, 3082, 3089, 3095, 3118, 3136, 3138, 3143, 3145, 3181, 3197, 3224, 3234, 3661
Zero-point energy: 8.252 eV
Entropy at 298.15 K (vibrations below 60 cm^-1 counted as 60): 547.0 J/(mol K)
Rotational constants (GHz): 1.321, 0.228, 0.205

### COCCC(=C=O)COC, C7H12O3

Frequencies (harmonic, cm-1): 26, 65, 66, 99, 116, 165, 181, 217, 241, 279, 300, 348, 411, 494, 522, 592, 668, 768, 839, 930, 984, 1008, 1035, 1083, 1129, 1170, 1184, 1189, 1202, 1215, 1238, 1265, 1289, 1310, 1364, 1387, 1419, 1441, 1470, 1478, 1480, 1492, 1499, 1500, 1512, 1523, 1532, 2175, 2985, 2994, 2998, 3005, 3036, 3044, 3049, 3064, 3090, 3098, 3138, 3139
Zero-point energy: 5.055 eV
Entropy at 298.15 K (vibrations below 60 cm^-1 counted as 60): 450.4 J/(mol K)
Rotational constants (GHz): 1.393, 1.032, 0.827

### C[Si](C)(C)/C=C/B(O)O, C5H13BO2Si

Frequencies (harmonic, cm-1): 21, 65, 88, 97, 151, 168, 172, 179, 185, 189, 224, 264, 303, 404, 480, 503, 558, 622, 636, 677, 701, 703, 731, 756, 775, 818, 823, 864, 868, 889, 1014, 1037, 1040, 1210, 1288, 1288, 1296, 1311, 1369, 1428, 1458, 1460, 1461, 1470, 1471, 1478, 1637, 3027, 3028, 3030, 3045, 3109, 3110, 3112, 3114, 3116, 3117, 3125, 3857, 3882
Zero-point energy: 4.854 eV
Entropy at 298.15 K (vibrations below 60 cm^-1 counted as 60): 474.1 J/(mol K)
Rotational constants (GHz): 2.393, 0.570, 0.538